A distorted molecule: calculated positions (bohr) and forces (hartree/bohr, ±0.00018); atoms in the order of the SMILES, hydrogens last

Nc1ccc(N(C(=O)O)C(F)(F)F)cc1:

Energy above the relaxed shape: 0.0739 hartree

| atom | x (bohr) | y (bohr) | z (bohr) | Fx (hartree/bohr) | Fy (hartree/bohr) | Fz (hartree/bohr) |
| --- | --- | --- | --- | --- | --- | --- |
| N1 | 5.395 | -0.317 | 4.489 | 0.0249 | -0.1777 | 0.1238 |
| C2 | 3.533 | -0.511 | 2.916 | -0.0547 | 0.0439 | -0.0686 |
| C3 | 3.292 | 1.750 | 1.572 | -0.0251 | 0.0065 | -0.0263 |
| C4 | 1.250 | 2.136 | -0.021 | 0.0049 | 0.0040 | -0.0010 |
| C5 | -0.574 | 0.272 | -0.295 | -0.0020 | -0.0029 | 0.0006 |
| N6 | -2.675 | 0.675 | -1.967 | 0.0004 | -0.0005 | -0.0005 |
| C7 | -2.694 | -0.248 | -4.409 | 0.0009 | 0.0002 | 0.0014 |
| O8 | -4.504 | -0.283 | -5.778 | -0.0008 | 0.0000 | -0.0010 |
| O9 | -0.387 | -1.094 | -5.068 | -0.0003 | 0.0002 | 0.0002 |
| C10 | -5.011 | 1.560 | -0.974 | -0.0003 | -0.0001 | 0.0004 |
| F11 | -6.726 | -0.278 | -0.753 | 0.0001 | 0.0003 | 0.0001 |
| F12 | -4.624 | 2.509 | 1.318 | -0.0002 | 0.0000 | -0.0005 |
| F13 | -6.014 | 3.359 | -2.401 | 0.0000 | 0.0000 | 0.0002 |
| C14 | -0.360 | -1.978 | 1.035 | -0.0002 | 0.0039 | -0.0028 |
| C15 | 1.678 | -2.369 | 2.634 | 0.0098 | -0.0044 | 0.0080 |
| H16 | 5.962 | -2.676 | 4.950 | -0.0211 | 0.0878 | -0.0035 |
| H17 | 7.075 | 0.178 | 4.224 | 0.0641 | 0.0402 | -0.0325 |
| H18 | 4.711 | 3.206 | 1.782 | -0.0009 | -0.0004 | 0.0011 |
| H19 | 1.070 | 3.880 | -1.070 | -0.0006 | -0.0002 | -0.0002 |
| H20 | -0.574 | -1.678 | -6.783 | -0.0001 | -0.0001 | -0.0002 |
| H21 | -1.789 | -3.422 | 0.816 | 0.0004 | -0.0003 | 0.0002 |
| H22 | 1.835 | -4.123 | 3.673 | 0.0006 | -0.0003 | 0.0009 |